**Geometry and vibrations (computed, gas phase, Å, at the energy minimum)**

**OCc1ccncc1C1CC1, C9H11NO**

Harmonic vibrations (cm^-1): 66, 80, 122, 153, 193, 237, 296, 328, 364, 438, 485, 533, 582, 627, 742, 759, 804, 822, 836, 856, 920, 944, 959, 984, 1002, 1056, 1058, 1086, 1090, 1100, 1133, 1173, 1205, 1211, 1217, 1229, 1252, 1272, 1324, 1390, 1404, 1411, 1444, 1473, 1492, 1511, 1531, 1607, 1643, 3022, 3088, 3139, 3143, 3154, 3170, 3173, 3210, 3232, 3247, 3840
Zero-point energy: 484 kJ/mol
Entropy at 298.15 K (vibrations below 60 cm^-1 counted as 60): 412.0 J/(mol K)
Rotational constants (GHz): 1.384, 1.060, 0.628

22
C9H11NO
H 0.0318 -1.4939 -3.2378
C -0.3028 -1.4368 -1.3270
H -1.0390 0.6908 -2.9010
H -1.0632 -1.8793 -0.6834
H 0.7947 2.2273 1.3336
C 0.3118 0.4812 0.1910
O -0.6892 -1.7350 -2.6529
C 0.3881 1.8547 0.4016
C -0.6171 0.9923 -1.9535
C -0.2367 -1.2446 2.0496
C 0.7725 -0.4891 1.2208
H 0.1462 0.7352 2.9624
H -0.0347 -2.2801 2.2767
H 1.4171 -0.5098 3.3443
H -1.2776 -1.0001 1.8956
N -0.0034 2.7829 -0.4768
H 1.6544 -1.0568 0.9485
H 0.6431 -1.9252 -1.0753
C -0.5002 2.3402 -1.6308
H -0.8210 3.0982 -2.3339
C 0.6260 -0.1905 2.6841
C -0.2009 0.0387 -1.0356

**OCc1ccncc1CO, C7H9NO2**

Harmonic vibrations (cm^-1): 85, 118, 131, 204, 277, 290, 349, 374, 384, 502, 510, 616, 632, 660, 767, 784, 857, 884, 951, 968, 990, 1000, 1033, 1077, 1083, 1177, 1192, 1224, 1235, 1266, 1282, 1338, 1377, 1387, 1416, 1448, 1472, 1507, 1524, 1530, 1610, 1646, 3006, 3052, 3106, 3114, 3151, 3175, 3195, 3721, 3824
Zero-point energy: 410 kJ/mol
Entropy at 298.15 K (vibrations below 60 cm^-1 counted as 60): 387.6 J/(mol K)
Rotational constants (GHz): 2.061, 1.190, 0.821

19
C7H9NO2
C 1.3277 1.3465 -0.0980
C -0.6276 -0.2704 -0.2896
C 1.5601 -1.1567 0.0427
H -1.2864 1.5523 -1.2185
N -0.3038 -2.6591 -0.1263
H 1.6249 -3.3029 0.1642
C -1.6088 0.8539 -0.4491
H 2.6264 -1.0366 0.1778
O 1.0640 2.0279 1.1123
H -2.1400 -1.7840 -0.4184
H 2.4103 1.2836 -0.1870
C -1.0823 -1.5852 -0.2821
C 0.9990 -2.4295 0.0353
H 0.1047 2.1152 1.1813
O -1.7364 1.6444 0.7380
H -2.0551 1.0703 1.4391
H 0.9582 1.9178 -0.9563
H -2.5814 0.4568 -0.7436
C 0.7465 -0.0443 -0.1218

**OCc1cnccc1-c1ccccc1, C12H11NO**

Harmonic vibrations (cm^-1): 56, 83, 102, 116, 144, 258, 264, 281, 294, 357, 403, 414, 497, 530, 583, 617, 627, 648, 714, 739, 764, 797, 842, 858, 868, 946, 954, 997, 999, 1004, 1011, 1016, 1038, 1046, 1066, 1082, 1102, 1174, 1200, 1206, 1213, 1237, 1253, 1285, 1310, 1322, 1341, 1364, 1439, 1459, 1479, 1519, 1528, 1544, 1599, 1629, 1641, 1655, 3025, 3070, 3157, 3174, 3178, 3185, 3195, 3198, 3203, 3210, 3838
Zero-point energy: 532 kJ/mol
Entropy at 298.15 K (vibrations below 60 cm^-1 counted as 60): 443.3 J/(mol K)
Rotational constants (GHz): 1.231, 0.520, 0.391

25
C12H11NO
C -0.3482 0.7211 -0.4833
H -2.5093 -0.8219 -0.1175
H 0.9380 0.4192 1.8840
C 0.3499 2.9912 -0.1713
C 0.8164 -1.4592 -0.0443
C -1.5900 -1.3856 -0.0313
H 3.2146 0.8690 1.5979
C 0.7699 -2.8242 0.2162
H 1.7666 -0.9573 -0.1614
N -0.4114 3.4611 -1.1575
C -1.6334 -2.7481 0.2364
C -1.1576 1.2090 -1.5112
H 1.3547 2.1331 2.0611
H 0.9401 3.7261 0.3646
H -1.7698 2.9450 -2.6134
C -1.1531 2.5620 -1.8107
C 1.3260 1.2952 1.3606
H 1.6909 -3.3834 0.3020
O 2.6356 1.0382 0.8520
C 0.4314 1.6527 0.2129
C -0.4523 -3.4717 0.3588
H -1.7709 0.5295 -2.0863
H -2.5877 -3.2425 0.3507
H -0.4846 -4.5326 0.5620
C -0.3660 -0.7260 -0.1709

**OCc1cnccc1Cl, C6H6ClNO**

Harmonic vibrations (cm^-1): 91, 129, 185, 240, 335, 340, 376, 434, 475, 545, 645, 705, 758, 837, 850, 944, 969, 995, 1057, 1076, 1109, 1185, 1220, 1231, 1271, 1331, 1382, 1423, 1442, 1503, 1513, 1603, 1628, 3035, 3116, 3166, 3184, 3219, 3824
Zero-point energy: 295 kJ/mol
Entropy at 298.15 K (vibrations below 60 cm^-1 counted as 60): 370.6 J/(mol K)
Rotational constants (GHz): 1.987, 1.301, 0.827

15
C6H6ClNO
H -2.4632 0.3674 0.7090
H 2.6841 0.0113 -1.2035
C 1.4979 -1.7097 -0.6674
H -1.5039 -1.7501 0.5521
O -1.2826 1.6652 1.6918
C -0.5835 -1.3319 0.1620
C 1.7450 -0.3499 -0.8130
C -1.5791 0.9639 0.4961
H -0.5861 2.2966 1.4960
C 0.7422 0.5281 -0.4394
Cl 1.0052 2.2338 -0.5994
H 2.2566 -2.4284 -0.9472
N 0.3573 -2.2087 -0.1896
H -1.8253 1.6586 -0.3106
C -0.4645 0.0537 0.0631